# Addition of hydrogen cyanide to the carbonyl group with C#N by substituent (computed, gas phase, 298.15 K, from a machine-learned potential, ±2 kJ/mol)

substituent	molecule	product	reaction enthalpy (kJ/mol)
cyano	N#CCC(=O)CN	N#CCC(O)(C#N)CN	-59.7
aminomethyl	NCCC(=O)CN	N#CC(O)(CN)CCN	-61.2
ethynyl	C#CCC(=O)CN	C#CCC(O)(C#N)CN	-61.2
hydroxy	NCC(=O)CO	N#CC(O)(CN)CO	-51.5
methyl	CCC(=O)CN	CCC(O)(C#N)CN	-59.4
H	CC(=O)CN	CC(O)(C#N)CN	-58.5
tert-butyl	CC(C)(C)CC(=O)CN	CC(C)(C)CC(O)(C#N)CN	-50.7
bromo	NCC(=O)CBr	N#CC(O)(CN)CBr	-59.4
amino	NCC(=O)CN	N#CC(O)(CN)CN	-63.3
phenyl	NCC(=O)Cc1ccccc1	N#CC(O)(CN)Cc1ccccc1	-60.1
carbamoyl	NCC(=O)CC(N)=O	N#CC(O)(CN)CC(N)=O	-58.1
methoxy	COCC(=O)CN	COCC(O)(C#N)CN	-61.6